## Reaction energies (calculated, gas phase, 298.15 K, from a machine-learned potential, ±0.5 kcal/mol)

reaction: ΔH (kcal/mol)
O=[N+]([O-])CCCBr + C (methane) → CBr (bromomethane) + CCC[N+](=O)[O-]: 3.3